# Computed geometry (isolated molecules, Å, at the energy minimum)

## C#C[C@@H]1CCO[C@H]1[C@@H](F)n1ccnc1, C10H11FN2O

25
C#C[C@@H]1CCO[C@H]1[C@@H](F)n1ccnc1 C10H11FN2O
H -0.84 0.66 -0.58
H 1.04 4.04 -2.27
O 0.49 -0.05 1.78
H -0.82 0.70 3.16
C -0.79 0.52 2.09
H -0.07 -2.41 1.18
C 0.28 2.40 -0.90
H 1.84 1.14 0.77
C 1.44 -0.59 -0.39
H -1.57 -0.20 1.82
C 0.69 3.27 -1.63
C -0.89 1.78 1.25
C -1.16 -3.04 -0.68
H 0.33 -1.24 -2.84
N -1.02 -2.65 -1.99
H -1.92 2.09 1.07
H 1.78 -0.13 -1.32
H -1.88 -3.78 -0.39
C -0.06 -1.76 -1.98
C 0.97 0.50 0.56
C -0.18 1.33 -0.02
N 0.43 -1.55 -0.72
H -0.34 2.60 1.71
C -0.28 -2.37 0.13
F 2.51 -1.24 0.18

Rotational constants (GHz): 0.980, 0.544, 0.504

## C#C[C@@H]1CCO[C@@H]1S[C@@H](CCCc1ncn[nH]1)C(N)=O, C13H18N4O2S

38
C#C[C@@H]1CCO[C@@H]1S[C@@H](CCCc1ncn[nH]1)C(N)=O C13H18N4O2S
O 1.08 -1.48 -0.31
H -0.86 2.92 1.83
H 0.42 4.61 0.71
C -1.34 0.28 0.86
O -1.71 0.95 -1.43
C -0.16 -2.08 -0.07
H 0.50 0.96 1.71
H -2.04 0.63 1.62
H 1.25 -3.49 2.03
H -3.70 -0.52 -1.39
C 0.69 3.57 0.50
C 2.13 3.77 -2.74
C -2.09 0.29 -0.47
C -0.83 -4.40 0.73
N 0.50 2.80 -1.89
C 1.49 -3.45 0.97
H -0.78 -1.91 -0.95
C -0.49 2.66 0.84
C 1.12 3.50 -0.92
H 2.17 -1.43 1.45
H 2.98 -2.12 0.04
H 2.84 4.10 -3.47
S -1.02 -1.43 1.40
H 0.45 -3.95 -0.85
H -0.30 2.18 -1.81
H 1.55 3.34 1.13
C -1.67 -5.10 1.23
H -1.30 2.84 0.14
N -3.22 -0.45 -0.51
C 2.04 -2.07 0.58
H -2.42 -5.72 1.68
H 0.50 0.93 -0.04
C 0.20 -3.56 0.14
H 2.18 -4.26 0.74
N 2.17 4.13 -1.44
H -3.38 -1.15 0.19
C -0.11 1.18 0.83
N 1.14 2.96 -3.07

Rotational constants (GHz): 0.577, 0.176, 0.160

## C#C[C@@H]1CCO[C@H]1S[C@H](CCCc1ncn[nH]1)C(N)=O, C13H18N4O2S

38
C#C[C@@H]1CCO[C@H]1S[C@H](CCCc1ncn[nH]1)C(N)=O C13H18N4O2S
H -2.89 1.46 -1.80
H 3.19 -3.38 2.53
H -1.87 -0.17 2.73
N -3.68 1.88 -3.66
H 5.93 -0.69 0.64
C 1.10 -3.00 2.84
N -2.56 0.13 2.06
H -3.47 0.43 2.35
C -0.86 -0.27 0.35
H -1.09 2.26 -0.57
C 2.57 -2.65 3.04
C -3.04 2.32 -4.72
O -3.03 0.68 -0.07
C -1.53 2.20 -3.27
H 0.64 2.03 -0.59
H 0.47 -2.44 3.54
N -1.71 2.53 -4.54
H 2.48 -0.48 3.04
H 0.52 1.72 -3.12
H 1.81 -1.31 0.27
C 3.94 -1.04 1.67
C 5.00 -0.86 1.12
C -0.28 1.76 -1.11
H 0.10 3.32 -2.55
H 0.46 -0.25 -1.34
H -1.23 -0.08 -1.73
C -0.23 2.27 -2.54
H -3.54 2.48 -5.66
N -2.70 1.82 -2.73
C 1.48 -1.35 1.31
O 0.84 -2.59 1.50
C 2.66 -1.29 2.32
H 2.87 -2.58 4.08
S 0.39 0.07 1.63
C -0.46 0.24 -1.03
H -0.95 -1.36 0.33
H 0.88 -4.06 2.91
C -2.24 0.24 0.76

Rotational constants (GHz): 0.613, 0.145, 0.126

## C#C[C@@H]1CCOC[C@@H]1OC, C8H12O2

22
C#C[C@@H]1CCOC[C@@H]1OC C8H12O2
C 0.13 -0.41 -0.70
H 2.13 -0.75 -1.47
H 0.15 -3.59 1.25
H 0.31 0.33 1.96
C -2.78 0.03 -0.44
H -2.86 0.82 -1.19
H -0.25 2.00 1.75
H -0.39 -0.60 -1.64
H -0.69 1.57 -0.63
C 1.56 0.06 -1.01
H -2.53 -0.91 -0.94
O -1.85 0.36 0.56
H 3.24 0.93 0.03
C 0.13 -1.66 0.07
C -0.59 0.72 0.06
H 1.51 0.89 -1.72
H -3.75 -0.09 0.05
C 0.24 1.16 1.26
O 1.52 1.59 0.86
C 2.25 0.53 0.25
C 0.15 -2.68 0.70
H 2.36 -0.30 0.96

Rotational constants (GHz): 1.788, 1.208, 0.919

## C#C[C@@H]1CCOC[C@H]1S(N)(=O)=O, C7H11NO3S

23
C#C[C@@H]1CCOC[C@H]1S(N)(=O)=O C7H11NO3S
C 1.15 -2.00 -1.23
H 2.28 0.17 -0.39
O 1.81 -1.80 0.01
C 0.36 0.05 0.59
H 0.01 0.49 -1.46
C -0.31 -1.61 -1.14
H -1.71 2.40 1.17
C -0.45 -0.15 -0.70
H -0.09 -0.49 1.42
C 1.80 -0.44 0.38
N -1.02 2.02 1.80
C -1.86 0.22 -0.58
H 2.36 -0.35 1.30
H -4.07 0.71 -0.46
S 0.43 1.77 1.09
H 1.26 -3.06 -1.46
H -0.82 -2.25 -0.41
O 1.40 1.88 2.14
C -3.03 0.48 -0.52
H -0.80 -1.75 -2.10
O 0.55 2.55 -0.10
H 1.65 -1.42 -2.01
H -0.91 2.54 2.66

Rotational constants (GHz): 1.150, 0.777, 0.527

## C#C[C@@H]1CCS[C@@]1(C)N(C)CCCCc1cncnn1, C15H22N4S

42
C#C[C@@H]1CCS[C@@]1(C)N(C)CCCCc1cncnn1 C15H22N4S
H -2.97 -1.19 -1.10
H -1.13 0.18 0.91
H 0.59 -3.42 -1.64
H -0.18 -2.12 1.22
H -1.15 5.15 1.21
N -2.37 3.57 1.66
C -2.43 -0.32 -0.73
C 1.69 -0.19 0.83
H 2.22 -2.03 2.88
H 3.91 -2.22 2.39
N -1.37 3.95 -0.47
C -1.95 2.85 -0.89
H -2.36 -1.00 1.32
C 2.58 -0.89 -1.43
C 1.66 -1.28 -0.27
C 1.55 1.16 0.29
C -1.61 4.25 0.81
H -3.97 1.01 -1.42
C 1.44 2.27 -0.15
H 3.84 -0.17 1.08
C 2.93 -1.86 2.08
H 2.82 -1.76 -2.04
H -4.15 0.53 0.26
C 2.95 -0.40 1.67
H 0.79 -2.03 -2.72
H 2.95 0.26 2.54
H -1.79 2.55 -1.92
H 1.32 3.26 -0.54
H -1.71 -0.03 -1.50
H -1.23 -2.72 -0.03
N -2.96 2.46 1.22
C -1.66 -0.70 0.53
C -0.67 -1.83 0.29
C 0.23 -2.41 -1.88
C -3.43 0.82 -0.50
N 0.32 -1.50 -0.74
H 3.52 -0.50 -1.04
C -2.77 2.08 -0.04
H -0.81 -2.49 -2.18
S 2.42 -2.78 0.59
H 2.10 -0.13 -2.04
H 0.84 -0.37 1.50

Rotational constants (GHz): 0.549, 0.198, 0.174